Computed conformers (gas phase, atoms numbered as in the SMILES, hydrogens last, from a machine-learned potential, ±0.1 kcal/mol)

C=C/C=C/C(=O)c1ccncc1:

conformer,shape,ΔE (kcal/mol)
1,C1-C2-C3-C4 -180°; C3-C4-C5-O6 0°; C4-C5-C7-C8 180°,0.00
2,C1-C2-C3-C4 -179°; C3-C4-C5-O6 -157°; C4-C5-C7-C8 -145°,0.58
3,C1-C2-C3-C4 -30°; C3-C4-C5-O6 -7°; C4-C5-C7-C8 -19°,2.96
4,C1-C2-C3-C4 -28°; C3-C4-C5-O6 -155°; C4-C5-C7-C8 38°,3.70
5,C1-C2-C3-C4 -30°; C3-C4-C5-O6 158°; C4-C5-C7-C8 -38°,3.71

C#CC(=O)C(=O)B(O)O:

conformer,shape,ΔE (kcal/mol)
1,C2-C3-C5-O6 -2°; C3-C5-B7-O8 1°; C5-B7-O8-H11 0°; C5-B7-O9-H12 0°; hydrogen bond O8-H···O4 2.02 Å,0.00
2,C2-C3-C5-O6 -2°; C3-C5-B7-O8 2°; C5-B7-O8-H11 0°; C5-B7-O9-H12 180°; hydrogen bond O8-H···O4 1.94 Å,1.38
3,C2-C3-C5-O6 -39°; C3-C5-B7-O8 -18°; C5-B7-O8-H11 -177°; C5-B7-O9-H12 1°,2.83

C#CC(=O)C(=O)CCO:

conformer,shape,ΔE (kcal/mol)
1,C2-C3-C5-O6 3°; C3-C5-C7-C8 -176°; C5-C7-C8-O9 -64°; C7-C8-O9-H15 69°; hydrogen bond O9-H···O6 2.22 Å,0.00
2,C2-C3-C5-O6 0°; C3-C5-C7-C8 -179°; C5-C7-C8-O9 -180°; C7-C8-O9-H15 179°,2.08
3,C2-C3-C5-O6 -21°; C3-C5-C7-C8 -54°; C5-C7-C8-O9 -47°; C7-C8-O9-H15 176°,2.29
4,C2-C3-C5-O6 12°; C3-C5-C7-C8 -69°; C5-C7-C8-O9 94°; C7-C8-O9-H15 -52°; hydrogen bond O9-H···O4 1.96 Å,2.36
5,C2-C3-C5-O6 3°; C3-C5-C7-C8 -178°; C5-C7-C8-O9 -175°; C7-C8-O9-H15 -69°,2.63

C#CC(=O)C(=O)CF:

conformer,shape,ΔE (kcal/mol)
1,C2-C3-C5-O6 0°; C3-C5-C7-F8 -180°,0.00
2,C2-C3-C5-O6 -31°; C3-C5-C7-F8 -50°,1.57

C#CC(=O)C(=O)CO:

conformer,shape,ΔE (kcal/mol)
1,C2-C3-C5-O6 0°; C3-C5-C7-O8 -179°; C5-C7-O8-H12 -1°; hydrogen bond O8-H···O6 2.08 Å,0.00
2,C2-C3-C5-O6 -13°; C3-C5-C7-O8 -48°; C5-C7-O8-H12 69°; hydrogen bond O8-H···O4 2.17 Å,2.12
3,C2-C3-C5-O6 0°; C3-C5-C7-O8 180°; C5-C7-O8-H12 -180°,4.23

C#CC(=O)C(=O)OC(C)=O:

conformer,shape,ΔE (kcal/mol)
1,C2-C3-C5-O6 -29°; C3-C5-O7-C8 -49°; C5-O7-C8-C9 163°,0.00
2,C2-C3-C5-O6 4°; C3-C5-O7-C8 -155°; C5-O7-C8-C9 -155°,1.85
3,C2-C3-C5-O6 11°; C3-C5-O7-C8 -171°; C5-O7-C8-C9 51°,2.64